A relaxed molecule, computed positions (Å). Atoms in the order of the SMILES, hydrogens last

**C=C(CO/C=C\CO)OC(F)(F)F**

atom x y z
C1 -1.294 -0.868 0.200
C2 -1.302 0.003 -0.800
C3 -0.372 1.170 -0.958
O4 0.607 1.224 0.050
C5 1.663 0.379 -0.135
C6 2.574 0.161 0.812
C7 2.530 0.744 2.186
O8 2.622 -0.263 3.190
O9 -2.163 0.017 -1.891
C10 -3.127 -0.920 -2.008
F11 -3.988 -0.898 -0.995
F12 -3.787 -0.664 -3.122
F13 -2.630 -2.152 -2.088
H14 -0.557 -0.728 0.974
H15 -1.982 -1.691 0.276
H16 -0.941 2.096 -0.896
H17 0.088 1.127 -1.950
H18 1.723 -0.082 -1.114
H19 3.398 -0.495 0.568
H20 1.628 1.345 2.313
H21 3.391 1.389 2.355
H22 1.917 -0.894 3.033

Double bonds: C1=C2, C5=C6